Geometry and vibrations, calculated (isolated molecules, Å, at the energy minimum)

**COc1ccc([C@@H]2C=C[C@@H](C=O)C=C2)cc1, C14H14O2**

Vibrational wavenumbers, cm⁻¹: 23, 23, 49, 69, 100, 102, 183, 191, 258, 271, 292, 316, 398, 424, 425, 432, 460, 495, 554, 573, 579, 632, 654, 697, 736, 761, 807, 824, 846, 875, 908, 928, 939, 951, 979, 991, 998, 1005, 1031, 1047, 1082, 1083, 1119, 1126, 1183, 1185, 1194, 1213, 1219, 1225, 1249, 1260, 1292, 1337, 1339, 1358, 1361, 1400, 1401, 1438, 1455, 1480, 1506, 1518, 1552, 1630, 1663, 1676, 1720, 1777, 2922, 3007, 3022, 3056, 3089, 3158, 3158, 3159, 3171, 3176, 3178, 3179, 3205, 3219
Zero-point energy: 153.8 kcal/mol
Entropy at 298.15 K (vibrations below 60 cm^-1 counted as 60): 503.1 J/(mol K)
Rotational constants (GHz): 2.192, 0.201, 0.198

30
C14H14O2
H 1.679 0.221 -3.652
H -0.343 2.659 -4.203
C 0.596 -1.826 5.030
C 0.262 -1.437 2.723
C -0.510 0.525 -3.633
C 0.361 0.759 1.747
H 0.504 1.825 1.871
C -1.359 1.065 -1.346
H 0.602 -2.683 5.695
H 0.181 2.167 -0.387
C -0.546 1.664 -4.640
H -0.282 -1.556 -0.619
C -0.078 -1.137 0.358
C 0.012 1.142 -0.735
C -1.595 0.762 -2.623
O -0.777 1.531 -5.815
C 0.852 0.487 -3.006
H -0.173 -1.122 5.351
H -0.702 -0.390 -4.199
H -0.139 -3.037 1.365
C -0.001 -1.970 1.458
H -2.192 1.232 -0.675
H 2.096 0.750 -1.344
C 1.083 0.790 -1.728
C 0.102 0.245 0.486
C 0.444 -0.067 2.870
H -2.615 0.704 -2.982
H 0.648 0.370 3.835
O 0.319 -2.336 3.741
H 1.570 -1.335 5.059

**COc1ccc([C@@H]2C=C[C@@H](CC#N)C=C2)cc1, C15H15NO**

Vibrational wavenumbers, cm⁻¹: 21, 23, 58, 69, 94, 116, 135, 182, 197, 256, 286, 290, 329, 371, 395, 424, 431, 456, 462, 527, 554, 568, 583, 633, 653, 706, 735, 762, 807, 822, 826, 846, 875, 923, 933, 945, 956, 978, 993, 999, 1007, 1031, 1037, 1068, 1083, 1121, 1126, 1183, 1189, 1194, 1213, 1218, 1221, 1226, 1255, 1290, 1292, 1337, 1344, 1348, 1362, 1384, 1414, 1445, 1456, 1476, 1480, 1506, 1517, 1552, 1630, 1663, 1684, 1731, 2295, 3004, 3008, 3021, 3059, 3089, 3110, 3148, 3156, 3158, 3170, 3172, 3176, 3176, 3205, 3219
Zero-point energy: 165.1 kcal/mol
Entropy at 298.15 K (vibrations below 60 cm^-1 counted as 60): 521.5 J/(mol K)
Rotational constants (GHz): 1.757, 0.172, 0.169

32
C15H15NO
C 5.027 0.719 -2.339
H 4.965 1.724 -0.517
C 1.573 0.599 1.017
H 2.527 -0.337 -2.655
H -6.565 -0.469 1.145
C -2.781 -1.184 1.273
H -5.451 -1.839 0.947
H -0.647 1.243 -0.843
C -0.607 -0.458 0.468
H 1.274 0.862 2.024
C -1.391 -1.319 1.221
C 0.903 -0.603 0.415
C 2.467 1.354 0.378
H -5.293 -0.755 2.351
C -2.615 0.710 -0.209
H 0.914 -1.694 -1.503
H -3.112 1.495 -0.761
C -3.393 -0.165 0.554
N 5.429 0.600 -3.417
H 4.715 -0.018 -0.412
H -3.358 -1.874 1.870
O -4.733 0.062 0.528
C 2.947 1.081 -1.015
C -1.242 0.562 -0.248
H 1.156 -1.478 1.024
H 2.762 1.965 -1.635
C -5.545 -0.807 1.291
H 2.891 2.217 0.880
H -0.921 -2.116 1.783
C 2.259 -0.098 -1.633
C 4.477 0.873 -0.993
C 1.368 -0.853 -0.991

**COc1ccc([C@@H]2C=C[C@H](CCl)C=C2)cc1, C14H15ClO**

Vibrational wavenumbers, cm⁻¹: 19, 20, 64, 86, 106, 124, 170, 198, 220, 259, 268, 302, 342, 380, 422, 427, 472, 508, 554, 560, 582, 612, 648, 701, 735, 755, 777, 804, 822, 824, 845, 875, 925, 942, 946, 976, 986, 999, 1006, 1031, 1034, 1083, 1086, 1116, 1125, 1183, 1183, 1189, 1194, 1213, 1220, 1225, 1254, 1273, 1291, 1336, 1337, 1347, 1361, 1376, 1410, 1443, 1455, 1480, 1486, 1506, 1518, 1551, 1630, 1662, 1683, 1730, 3002, 3008, 3020, 3082, 3088, 3146, 3149, 3158, 3158, 3171, 3171, 3174, 3182, 3204, 3219
Zero-point energy: 160.4 kcal/mol
Entropy at 298.15 K (vibrations below 60 cm^-1 counted as 60): 509.2 J/(mol K)
Rotational constants (GHz): 1.166, 0.188, 0.175

31
C14H15ClO
H -0.357 -3.146 1.799
C 1.299 0.826 -2.640
C -2.020 -0.150 1.058
H -2.740 0.060 0.276
H -0.034 -3.258 3.541
H 0.342 -1.314 -0.194
H -0.339 2.890 -0.522
C 2.150 1.931 -4.546
H -1.181 1.781 1.306
H 2.707 2.675 -3.974
C -0.827 0.760 1.123
C -0.094 -0.659 3.053
H -3.106 -1.798 1.754
C 0.763 2.002 -2.129
C 1.143 -0.371 -1.934
H 2.713 1.661 -5.433
H 0.987 0.992 2.359
H 1.185 2.348 -4.839
H 0.633 -0.870 3.830
H 1.565 -1.275 -2.350
C -2.223 -1.183 1.876
O 1.987 0.736 -3.809
H -1.812 -1.550 3.930
C -1.280 -1.575 2.972
Cl -2.098 -4.200 2.968
C -0.779 -3.007 2.791
C 0.075 1.969 -0.914
C -0.088 0.791 -0.202
C 0.103 0.377 2.238
H 0.868 2.939 -2.653
C 0.459 -0.382 -0.734

**COc1ccc([C@@H]2C=C[C@H](OC)C=C2)cc1, C14H16O2**

Vibrational wavenumbers, cm⁻¹: 19, 39, 63, 99, 112, 127, 184, 204, 209, 248, 267, 314, 324, 359, 388, 425, 455, 483, 526, 555, 561, 579, 633, 648, 727, 736, 752, 804, 823, 846, 871, 926, 928, 944, 944, 978, 990, 1000, 1012, 1029, 1031, 1084, 1117, 1125, 1127, 1179, 1183, 1187, 1194, 1210, 1213, 1223, 1224, 1254, 1291, 1337, 1339, 1360, 1365, 1365, 1408, 1439, 1454, 1472, 1479, 1496, 1506, 1518, 1522, 1552, 1630, 1663, 1682, 1726, 3001, 3006, 3022, 3036, 3066, 3089, 3141, 3154, 3155, 3158, 3171, 3175, 3177, 3180, 3205, 3220
Zero-point energy: 168.7 kcal/mol
Entropy at 298.15 K (vibrations below 60 cm^-1 counted as 60): 506.3 J/(mol K)
Rotational constants (GHz): 1.390, 0.247, 0.228

32
C14H16O2
C -0.836 -2.450 1.830
H 3.930 3.922 -2.954
C -0.698 -1.429 -0.452
C 0.453 0.759 0.086
O -2.448 -1.394 3.300
H 0.883 -2.517 0.635
O 2.685 2.951 -1.719
C 3.336 3.014 -2.971
C -2.789 -1.212 0.908
H -2.545 -0.346 -0.983
H -2.035 0.549 2.677
H 1.470 2.618 0.462
H -0.653 -0.341 3.352
H -0.372 -2.993 2.645
H -1.965 0.206 4.418
C -1.732 -0.182 3.431
C 1.888 1.872 -1.495
C 0.211 -0.274 -0.827
H 3.991 2.154 -3.118
H 0.647 -0.993 -2.792
H -0.016 0.725 1.061
C -2.262 -2.042 2.040
C 1.659 0.857 -2.416
H 2.617 3.066 -3.790
H -0.719 -2.103 -1.315
H 2.117 0.873 -3.393
H -2.878 -2.940 2.138
C 0.822 -0.206 -2.069
C -2.099 -0.947 -0.200
H -3.794 -0.828 1.031
C 1.277 1.819 -0.239
C -0.145 -2.186 0.721

**COc1ccc([C@@H]2C=C[C@H]([S@](C)=O)C=C2)cc1, C14H16O2S**

Vibrational wavenumbers, cm⁻¹: 14, 39, 56, 78, 107, 109, 165, 193, 206, 211, 224, 268, 277, 309, 337, 365, 381, 419, 428, 469, 498, 542, 555, 577, 585, 645, 669, 695, 736, 752, 795, 819, 824, 845, 876, 903, 926, 945, 952, 967, 979, 988, 1000, 1011, 1031, 1032, 1083, 1109, 1112, 1126, 1180, 1183, 1194, 1206, 1213, 1225, 1227, 1259, 1292, 1327, 1332, 1336, 1349, 1360, 1403, 1438, 1454, 1456, 1465, 1480, 1507, 1518, 1552, 1630, 1663, 1674, 1721, 2992, 3017, 3022, 3043, 3090, 3150, 3154, 3159, 3159, 3161, 3170, 3174, 3183, 3187, 3205, 3219
Zero-point energy: 168.6 kcal/mol
Entropy at 298.15 K (vibrations below 60 cm^-1 counted as 60): 536.1 J/(mol K)
Rotational constants (GHz): 1.136, 0.184, 0.170

33
C14H16O2S
C 0.292 0.937 0.094
H 0.829 -0.874 2.890
C -2.510 -1.556 -0.958
C -0.547 -1.403 0.597
H 3.759 2.676 3.244
C -1.784 -2.436 -1.915
S -1.937 -1.811 -3.646
C 1.659 2.161 1.655
H 2.280 3.360 3.963
O 2.325 3.322 1.889
H -1.238 0.309 -4.357
H 1.057 2.919 -0.250
H -2.307 -3.393 -2.020
H -3.530 -1.301 -1.216
H -0.601 -2.015 1.505
H 0.248 -3.230 -2.264
O -3.385 -1.597 -3.883
C -0.351 -2.657 -1.567
H 1.244 -2.390 -0.239
H -2.528 -0.453 0.820
H -0.219 0.885 -0.859
C 0.875 -0.049 2.191
C 1.598 1.093 2.543
C 0.216 -0.148 0.974
H 2.094 1.132 3.500
H -1.816 0.354 -2.667
C -1.213 -0.190 -3.392
H -0.186 -0.301 -3.049
C -1.951 -1.091 0.161
H 3.443 4.422 3.140
C 0.199 -2.192 -0.444
C 2.985 3.438 3.134
C 1.000 2.077 0.425

**CP(C)[C@@H]1C=C[C@H](C(=O)O)C=C1, C9H13O2P**

Vibrational wavenumbers, cm⁻¹: 34, 58, 63, 127, 154, 187, 198, 214, 245, 251, 287, 318, 388, 460, 463, 553, 583, 596, 604, 679, 696, 730, 733, 754, 783, 832, 882, 902, 911, 918, 954, 966, 993, 999, 1012, 1024, 1110, 1163, 1167, 1185, 1224, 1280, 1315, 1330, 1342, 1353, 1380, 1408, 1440, 1465, 1468, 1481, 1482, 1679, 1728, 1814, 3010, 3014, 3027, 3030, 3116, 3117, 3122, 3129, 3166, 3167, 3189, 3191, 3770
Zero-point energy: 127.8 kcal/mol
Entropy at 298.15 K (vibrations below 60 cm^-1 counted as 60): 469.0 J/(mol K)
Rotational constants (GHz): 1.451, 0.542, 0.519

25
C9H13O2P
H 0.943 -2.594 -2.666
H -2.798 -0.314 -0.816
H 0.044 1.713 -1.128
O 0.755 1.873 2.972
O -0.411 2.732 1.264
C 0.241 -1.337 0.481
H -2.787 1.026 1.181
P -0.130 -0.461 -2.197
C -0.159 1.802 1.981
H 1.792 -1.253 -3.426
C 1.298 -1.575 -2.510
H -1.160 0.234 2.931
H 1.038 -0.754 2.334
H 1.119 2.766 2.940
C -0.784 -1.187 -0.590
H 1.506 0.756 -0.818
C 0.756 1.013 -1.567
H 1.244 1.507 -2.407
H 1.018 -2.077 0.330
H 2.029 -1.568 -1.701
C -0.792 0.424 1.917
C 0.257 -0.610 1.600
C -1.935 0.401 0.948
C -1.939 -0.342 -0.157
H -1.148 -2.175 -0.895